**Vibrations, computed (isolated molecules, harmonic)**

**C/C(=C/[S@@](C)=O)[S@](C)=O, C5H10O2S2**

Frequencies (harmonic, cm-1): 52, 110, 118, 148, 149, 188, 206, 231, 250, 280, 314, 334, 369, 416, 505, 549, 564, 688, 692, 772, 801, 952, 963, 973, 975, 1012, 1058, 1098, 1106, 1130, 1277, 1321, 1330, 1412, 1452, 1459, 1467, 1470, 1476, 1481, 1644, 3046, 3047, 3052, 3119, 3146, 3153, 3154, 3155, 3162, 3182
Zero-point energy: 91.5 kcal/mol
Entropy at 298.15 K (vibrations below 60 cm^-1 counted as 60): 440.3 J/(mol K)
Rotational constants (GHz): 1.883, 0.859, 0.763

**C/C(=C\[S@@](C)=O)[S@](C)=O, C5H10O2S2**

Frequencies (harmonic, cm-1): 42, 71, 90, 129, 163, 194, 222, 232, 244, 288, 325, 338, 398, 428, 455, 515, 681, 689, 720, 746, 866, 947, 954, 969, 975, 982, 1066, 1095, 1117, 1139, 1295, 1328, 1334, 1414, 1455, 1457, 1470, 1472, 1486, 1504, 1676, 3037, 3047, 3048, 3099, 3130, 3157, 3158, 3161, 3162, 3169
Zero-point energy: 91.7 kcal/mol
Entropy at 298.15 K (vibrations below 60 cm^-1 counted as 60): 446.0 J/(mol K)
Rotational constants (GHz): 2.306, 0.659, 0.561

**C/C(=C/S)C(F)(F)F, C4H5F3S**

Frequencies (harmonic, cm-1): 28, 151, 175, 218, 241, 260, 306, 336, 478, 485, 527, 604, 640, 762, 851, 852, 988, 1058, 1074, 1143, 1167, 1209, 1263, 1408, 1424, 1487, 1506, 1690, 2722, 3046, 3114, 3142, 3190
Zero-point energy: 53.7 kcal/mol
Entropy at 298.15 K (vibrations below 60 cm^-1 counted as 60): 381.6 J/(mol K)
Rotational constants (GHz): 2.549, 1.280, 1.006

**C/C(=C/[N+](=O)[O-])C(C)(C)C, C7H13NO2**

Frequencies (harmonic, cm-1): 38, 69, 155, 164, 211, 237, 265, 267, 298, 312, 353, 364, 393, 431, 480, 530, 592, 632, 720, 783, 811, 878, 950, 956, 966, 981, 1035, 1043, 1072, 1077, 1165, 1244, 1252, 1278, 1369, 1400, 1405, 1413, 1420, 1435, 1485, 1487, 1492, 1499, 1505, 1515, 1522, 1540, 1585, 1694, 3031, 3037, 3044, 3045, 3102, 3109, 3112, 3116, 3126, 3136, 3138, 3160, 3226
Zero-point energy: 123.2 kcal/mol
Entropy at 298.15 K (vibrations below 60 cm^-1 counted as 60): 427.9 J/(mol K)
Rotational constants (GHz): 1.994, 0.996, 0.852